**Isomers, calculated (gas phase, 298.15 K, ±0.011 eV)**

C5H6O3:

| isomer | ΔH relative to the lowest isomer listed (eV) |
| --- | --- |
| O=CCC(=O)[C@H]1CO1 | 0.961 |
| O=CCCC(=O)C=O | 0.000 |

C7H10O3S:

| isomer | ΔH relative to the lowest isomer listed (eV) |
| --- | --- |
| C=C[C@H](C=O)/C=C\S(C)(=O)=O | 0.008 |
| C=C[C@H](C=O)/C=C/S(C)(=O)=O | 0.000 |

C8H17NO2:

| isomer | ΔH relative to the lowest isomer listed (eV) |
| --- | --- |
| CO/C(CC(C)C)=N\CCO | 0.184 |
| CO/C(CC(C)C)=N/CCO | 0.000 |

C17H27NO2:

| isomer | ΔH relative to the lowest isomer listed (eV) |
| --- | --- |
| CC(C)(C)[C@]1([C@H](O)c2ccccc2)CNCC[C@@H](O)C1 | 0.103 |
| CC(C)(C)[C@]1([C@@H](O)c2ccccc2)CNCC[C@H](O)C1 | 0.063 |
| CC(C)(C)[C@]1([C@H](O)c2ccccc2)CNCC[C@H](O)C1 | 0.038 |
| CC(C)(C)[C@]1([C@@H](O)c2ccccc2)CNCC[C@@H](O)C1 | 0.000 |